Enthalpies of homolysis, computed (gas phase, 298.15 K, some bonds left out, ±2 kJ/mol):

CC(C)(C)NC(=S)NC1CCC1

bond: radicals formed; enthalpy of homolysis (kJ/mol)
- C-H: CC(C)(C)NC(=S)NC1[CH]CC1 + hydrogen atom, [H]; 426
- C-H: CC(C)(C)NC(=S)NC1C[CH]C1 + hydrogen atom, [H]; 420
- C-H: [CH2]C(C)(C)NC(=S)NC1CCC1 + hydrogen atom, [H]; 420
- N-H: CC(C)(C)[N]C(=S)NC1CCC1 + hydrogen atom, [H]; 407
- N-H: CC(C)(C)NC(=S)[N]C1CCC1 + hydrogen atom, [H]; 397
- C-H: CC(C)(C)NC(=S)N[C]1CCC1 + hydrogen atom, [H]; 385
- C-N: CC(C)(C)[NH] + S=[C]NC1CCC1; 367
- C-N: CC(C)(C)N[C]=S + [NH]C1CCC1; 363
- C-C: methyl radical, [CH3] + C[C](C)NC(=S)NC1CCC1; 342
- C-N: CC(C)(C)NC([NH])=S + [CH]1CCC1; 340
- C-N: tert-butyl radical, C[C](C)C + [NH]C(=S)NC1CCC1; 324

CC(C)(C)NC(=S)NCO

- O-H: CC(C)(C)NC(=S)NC[O] + hydrogen atom, [H]; 453
- C-H: [CH2]C(C)(C)NC(=S)NCO + hydrogen atom, [H]; 417
- N-H: CC(C)(C)[N]C(=S)NCO + hydrogen atom, [H]; 411
- N-H: CC(C)(C)NC(=S)[N]CO + hydrogen atom, [H]; 410
- C-H: CC(C)(C)NC(=S)N[CH]O + hydrogen atom, [H]; 402
- C-O: [CH2]NC(=S)NC(C)(C)C + hydroxyl radical, [OH]; 386
- C-N: CC(C)(C)[NH] + OCN[C]=S; 377
- C-N: CC(C)(C)N[C]=S + [NH]CO; 373
- C-N: CC(C)(C)NC([NH])=S + [CH2]O; 341
- C-C: methyl radical, [CH3] + C[C](C)NC(=S)NCO; 339
- C-N: tert-butyl radical, C[C](C)C + [NH]C(=S)NCO; 323

CC(C)NC(=S)NCC#N

- C-C: [CH2]NC(=S)NC(C)C + [C]#N; 455
- C-H: [CH2]C(C)NC(=S)NCC#N + hydrogen atom, [H]; 426
- N-H: CC(C)NC(=S)[N]CC#N + hydrogen atom, [H]; 405
- N-H: CC(C)[N]C(=S)NCC#N + hydrogen atom, [H]; 403
- C-H: C[C](C)NC(=S)NCC#N + hydrogen atom, [H]; 390
- C-N: CC(C)[NH] + N#CCN[C]=S; 386
- C-N: CC(C)N[C]=S + N#CC[NH]; 373
- C-H: CC(C)NC(=S)N[CH]C#N + hydrogen atom, [H]; 355
- C-C: methyl radical, [CH3] + C[CH]NC(=S)NCC#N; 344
- C-N: isopropyl radical, C[CH]C + N#CCNC([NH])=S; 338
- C-N: CC(C)NC([NH])=S + [CH2]C#N; 289

CC(C)NC(N)=S

- C-H: [CH2]C(C)NC(N)=S + hydrogen atom, [H]; 426
- N-H: CC(C)[N]C(N)=S + hydrogen atom, [H]; 405
- N-H: CC(C)NC([NH])=S + hydrogen atom, [H]; 403
- C-H: C[C](C)NC(N)=S + hydrogen atom, [H]; 391
- C-N: CC(C)[NH] + N[C]=S; 386
- C-N: CC(C)N[C]=S + amino radical, [NH2]; 383
- C-C: methyl radical, [CH3] + C[CH]NC(N)=S; 344
- C-N: isopropyl radical, C[CH]C + [NH]C(N)=S; 336

CCNC(=S)NC(=O)O

- C-O: CCNC(=S)N[C]=O + hydroxyl radical, [OH]; 463
- C-H: [CH2]CNC(=S)NC(=O)O + hydrogen atom, [H]; 428
- O-H: CCNC(=S)NC([O])=O + hydrogen atom, [H]; 424
- N-H: CC[N]C(=S)NC(=O)O + hydrogen atom, [H]; 422
- C-N: CCN[C]=S + [NH]C(=O)O; 422
- C-N: CC[NH] + O=C(O)N[C]=S; 419
- N-H: CCNC(=S)[N]C(=O)O + hydrogen atom, [H]; 407
- C-N: CCNC([NH])=S + O=[C]O; 401
- C-N: ethyl radical, [CH2]C + [NH]C(=S)NC(=O)O; 352
- C-C: methyl radical, [CH3] + [CH2]NC(=S)NC(=O)O; 348

CCNC(=S)NCF

- C-F: [CH2]NC(=S)NCC + fluorine atom, [F]; 454
- C-H: [CH2]CNC(=S)NCF + hydrogen atom, [H]; 429
- N-H: CCNC(=S)[N]CF + hydrogen atom, [H]; 419
- C-H: CCNC(=S)N[CH]F + hydrogen atom, [H]; 410
- N-H: CC[N]C(=S)NCF + hydrogen atom, [H]; 408
- C-H: C[CH]NC(=S)NCF + hydrogen atom, [H]; 390
- C-N: CC[NH] + FCN[C]=S; 389
- C-N: CCN[C]=S + [NH]CF; 375
- C-N: CCNC([NH])=S + [CH2]F; 360
- C-C: methyl radical, [CH3] + [CH2]NC(=S)NCF; 353
- C-N: ethyl radical, [CH2]C + [NH]C(=S)NCF; 340

CN(C)NC(=S)NCF

- C-F: [CH2]NC(=S)NN(C)C + fluorine atom, [F]; 454
- N-H: CN(C)NC(=S)[N]CF + hydrogen atom, [H]; 417
- C-H: CN(C)NC(=S)N[CH]F + hydrogen atom, [H]; 411
- C-H: [CH2]N(C)NC(=S)NCF + hydrogen atom, [H]; 401
- C-N: CN(C)N[C]=S + [NH]CF; 385
- C-N: CN(C)NC([NH])=S + [CH2]F; 365
- N-H: CN(C)[N]C(=S)NCF + hydrogen atom, [H]; 353
- C-N: CN(C)[NH] + FCN[C]=S; 318
- C-N: methyl radical, [CH3] + C[N]NC(=S)NCF; 269
- N-N: C[N]C + [NH]C(=S)NCF; 251

CN(C)NC(=S)NN

- C-H: [CH2]N(C)NC(=S)NN + hydrogen atom, [H]; 400
- N-H: CN(C)[N]C(=S)NN + hydrogen atom, [H]; 350
- N-H: CN(C)NC(=S)N[NH] + hydrogen atom, [H]; 350
- C-N: CN(C)N[C]=S + [NH]N; 322
- C-N: CN(C)[NH] + NN[C]=S; 309
- C-N: methyl radical, [CH3] + C[N]NC(=S)NN; 268
- N-N: CN(C)NC([NH])=S + amino radical, [NH2]; 265
- N-N: C[N]C + [NH]C(=S)NN; 250